Calculated bond lengths and angles (isolated molecules, atoms numbered as in the SMILES, hydrogens last)

CSc1ccc2c(F)c[nH]c2c1:

{"bond": "C1-S2", "length_angstrom": 1.807}
{"bond": "S2-C3", "length_angstrom": 1.770}
{"bond": "C3:C4", "length_angstrom": 1.414}
{"bond": "C4:C5", "length_angstrom": 1.379}
{"bond": "C5:C6", "length_angstrom": 1.402}
{"bond": "C6:C7", "length_angstrom": 1.422}
{"bond": "C7-F8", "length_angstrom": 1.335}
{"bond": "C7:C9", "length_angstrom": 1.362}
{"bond": "C9:N10", "length_angstrom": 1.382}
{"bond": "N10:C11", "length_angstrom": 1.371}
{"bond": "C11:C12", "length_angstrom": 1.397}
{"bond": "C12:C3", "length_angstrom": 1.385}
{"bond": "C11:C6", "length_angstrom": 1.411}

{"angle": "C1-S2-C3", "value_degrees": 99.9}
{"angle": "S2-C3-C4", "value_degrees": 119.9}
{"angle": "S2-C3-C12", "value_degrees": 119.0}
{"angle": "C4-C3-C12", "value_degrees": 121.0}
{"angle": "C3-C4-C5", "value_degrees": 121.3}
{"angle": "C4-C5-C6", "value_degrees": 118.5}
{"angle": "C5-C6-C7", "value_degrees": 134.9}
{"angle": "C5-C6-C11", "value_degrees": 119.7}
{"angle": "C7-C6-C11", "value_degrees": 105.4}
{"angle": "C6-C7-F8", "value_degrees": 125.0}
{"angle": "C6-C7-C9", "value_degrees": 109.4}
{"angle": "F8-C7-C9", "value_degrees": 125.7}
{"angle": "C7-C9-N10", "value_degrees": 107.6}
{"angle": "C9-N10-C11", "value_degrees": 109.5}

COc1ccc(COC(=O)OCCC(=O)O)cc1:

{"bond": "C1-O2", "length_angstrom": 1.414}
{"bond": "O2-C3", "length_angstrom": 1.358}
{"bond": "C3:C4", "length_angstrom": 1.393}
{"bond": "C4:C5", "length_angstrom": 1.393}
{"bond": "C5:C6", "length_angstrom": 1.389}
{"bond": "C6-C7", "length_angstrom": 1.496}
{"bond": "C7-O8", "length_angstrom": 1.448}
{"bond": "O8-C9", "length_angstrom": 1.329}
{"bond": "C9=O10", "length_angstrom": 1.205}
{"bond": "C9-O11", "length_angstrom": 1.333}
{"bond": "O11-C12", "length_angstrom": 1.435}
{"bond": "C12-C13", "length_angstrom": 1.514}
{"bond": "C13-C14", "length_angstrom": 1.500}
{"bond": "C14=O15", "length_angstrom": 1.204}
{"bond": "C14-O16", "length_angstrom": 1.347}
{"bond": "C6:C17", "length_angstrom": 1.398}
{"bond": "C17:C18", "length_angstrom": 1.383}
{"bond": "C18:C3", "length_angstrom": 1.396}

{"angle": "C1-O2-C3", "value_degrees": 117.0}
{"angle": "O2-C3-C4", "value_degrees": 124.3}
{"angle": "O2-C3-C18", "value_degrees": 115.7}
{"angle": "C4-C3-C18", "value_degrees": 119.9}
{"angle": "C3-C4-C5", "value_degrees": 119.2}
{"angle": "C4-C5-C6", "value_degrees": 121.5}
{"angle": "C5-C6-C7", "value_degrees": 120.3}
{"angle": "C5-C6-C17", "value_degrees": 118.6}
{"angle": "C7-C6-C17", "value_degrees": 121.2}
{"angle": "C6-C7-O8", "value_degrees": 111.7}
{"angle": "C7-O8-C9", "value_degrees": 114.8}
{"angle": "O8-C9-O10", "value_degrees": 126.4}
{"angle": "O8-C9-O11", "value_degrees": 108.0}
{"angle": "O10-C9-O11", "value_degrees": 125.7}

NC(=O)c1n[nH]nc1S(=O)(=O)COC(=O)c1ccccc1:

{"bond": "N1-C2", "length_angstrom": 1.350}
{"bond": "C2=O3", "length_angstrom": 1.216}
{"bond": "C2-C4", "length_angstrom": 1.485}
{"bond": "C4:N5", "length_angstrom": 1.331}
{"bond": "N5:N6", "length_angstrom": 1.320}
{"bond": "N6:N7", "length_angstrom": 1.317}
{"bond": "N7:C8", "length_angstrom": 1.330}
{"bond": "C8-S9", "length_angstrom": 1.767}
{"bond": "S9=O10", "length_angstrom": 1.426}
{"bond": "S9=O11", "length_angstrom": 1.427}
{"bond": "S9-C12", "length_angstrom": 1.795}
{"bond": "C12-O13", "length_angstrom": 1.410}
{"bond": "O13-C14", "length_angstrom": 1.355}
{"bond": "C14=O15", "length_angstrom": 1.205}
{"bond": "C14-C16", "length_angstrom": 1.481}
{"bond": "C16:C17", "length_angstrom": 1.394}
{"bond": "C17:C18", "length_angstrom": 1.389}
{"bond": "C18:C19", "length_angstrom": 1.391}
{"bond": "C19:C20", "length_angstrom": 1.392}
{"bond": "C20:C21", "length_angstrom": 1.387}
{"bond": "C8:C4", "length_angstrom": 1.408}
{"bond": "C21:C16", "length_angstrom": 1.394}

{"angle": "N1-C2-O3", "value_degrees": 124.3}
{"angle": "N1-C2-C4", "value_degrees": 114.3}
{"angle": "O3-C2-C4", "value_degrees": 121.4}
{"angle": "C2-C4-N5", "value_degrees": 121.7}
{"angle": "C2-C4-C8", "value_degrees": 130.3}
{"angle": "N5-C4-C8", "value_degrees": 107.9}
{"angle": "C4-N5-N6", "value_degrees": 103.4}
{"angle": "N5-N6-N7", "value_degrees": 116.8}
{"angle": "N6-N7-C8", "value_degrees": 103.0}
{"angle": "N7-C8-S9", "value_degrees": 119.3}
{"angle": "N7-C8-C4", "value_degrees": 108.8}
{"angle": "S9-C8-C4", "value_degrees": 131.8}
{"angle": "C8-S9-O10", "value_degrees": 107.0}
{"angle": "C8-S9-O11", "value_degrees": 107.7}

NCOC(=O)c1cccc(F)c1:

{"bond": "N1-C2", "length_angstrom": 1.413}
{"bond": "C2-O3", "length_angstrom": 1.462}
{"bond": "O3-C4", "length_angstrom": 1.339}
{"bond": "C4=O5", "length_angstrom": 1.208}
{"bond": "C4-C6", "length_angstrom": 1.490}
{"bond": "C6:C7", "length_angstrom": 1.393}
{"bond": "C7:C8", "length_angstrom": 1.388}
{"bond": "C8:C9", "length_angstrom": 1.391}
{"bond": "C9:C10", "length_angstrom": 1.384}
{"bond": "C10-F11", "length_angstrom": 1.343}
{"bond": "C10:C12", "length_angstrom": 1.381}
{"bond": "C12:C6", "length_angstrom": 1.394}

{"angle": "N1-C2-O3", "value_degrees": 110.6}
{"angle": "C2-O3-C4", "value_degrees": 114.7}
{"angle": "O3-C4-O5", "value_degrees": 123.6}
{"angle": "O3-C4-C6", "value_degrees": 112.6}
{"angle": "O5-C4-C6", "value_degrees": 123.8}
{"angle": "C4-C6-C7", "value_degrees": 118.0}
{"angle": "C4-C6-C12", "value_degrees": 121.4}
{"angle": "C7-C6-C12", "value_degrees": 120.5}
{"angle": "C6-C7-C8", "value_degrees": 119.8}
{"angle": "C7-C8-C9", "value_degrees": 120.4}
{"angle": "C8-C9-C10", "value_degrees": 118.5}
{"angle": "C9-C10-F11", "value_degrees": 118.7}
{"angle": "C9-C10-C12", "value_degrees": 122.6}
{"angle": "F11-C10-C12", "value_degrees": 118.7}

CCO[C@]1(F)CCN[C@H](Cl)[C@@H]1OC(F)(F)F:

{"bond": "C1-C2", "length_angstrom": 1.508}
{"bond": "C2-O3", "length_angstrom": 1.438}
{"bond": "O3-C4", "length_angstrom": 1.368}
{"bond": "C4-F5", "length_angstrom": 1.392}
{"bond": "C4-C6", "length_angstrom": 1.517}
{"bond": "C6-C7", "length_angstrom": 1.519}
{"bond": "C7-N8", "length_angstrom": 1.461}
{"bond": "N8-C9", "length_angstrom": 1.412}
{"bond": "C9-Cl10", "length_angstrom": 1.839}
{"bond": "C9-C11", "length_angstrom": 1.527}
{"bond": "C11-O12", "length_angstrom": 1.426}
{"bond": "O12-C13", "length_angstrom": 1.341}
{"bond": "C13-F14", "length_angstrom": 1.334}
{"bond": "C13-F15", "length_angstrom": 1.318}
{"bond": "C13-F16", "length_angstrom": 1.341}
{"bond": "C11-C4", "length_angstrom": 1.535}

{"angle": "C1-C2-O3", "value_degrees": 106.5}
{"angle": "C2-O3-C4", "value_degrees": 119.2}
{"angle": "O3-C4-F5", "value_degrees": 109.5}
{"angle": "O3-C4-C6", "value_degrees": 106.9}
{"angle": "O3-C4-C11", "value_degrees": 117.4}
{"angle": "F5-C4-C6", "value_degrees": 108.7}
{"angle": "F5-C4-C11", "value_degrees": 105.5}
{"angle": "C6-C4-C11", "value_degrees": 108.6}
{"angle": "C4-C6-C7", "value_degrees": 110.3}
{"angle": "C6-C7-N8", "value_degrees": 108.6}
{"angle": "C7-N8-C9", "value_degrees": 114.9}
{"angle": "N8-C9-Cl10", "value_degrees": 114.0}
{"angle": "N8-C9-C11", "value_degrees": 109.3}
{"angle": "Cl10-C9-C11", "value_degrees": 110.5}

COC/C=N/C(=O)CC1CCC1:

{"bond": "C1-O2", "length_angstrom": 1.410}
{"bond": "O2-C3", "length_angstrom": 1.406}
{"bond": "C3-C4", "length_angstrom": 1.493}
{"bond": "C4=N5", "length_angstrom": 1.270}
{"bond": "N5-C6", "length_angstrom": 1.419}
{"bond": "C6=O7", "length_angstrom": 1.208}
{"bond": "C6-C8", "length_angstrom": 1.506}
{"bond": "C8-C9", "length_angstrom": 1.509}
{"bond": "C9-C10", "length_angstrom": 1.545}
{"bond": "C10-C11", "length_angstrom": 1.545}
{"bond": "C11-C12", "length_angstrom": 1.545}
{"bond": "C12-C9", "length_angstrom": 1.545}

{"angle": "C1-O2-C3", "value_degrees": 111.5}
{"angle": "O2-C3-C4", "value_degrees": 108.0}
{"angle": "C3-C4-N5", "value_degrees": 121.3}
{"angle": "C4-N5-C6", "value_degrees": 116.2}
{"angle": "N5-C6-O7", "value_degrees": 122.4}
{"angle": "N5-C6-C8", "value_degrees": 113.3}
{"angle": "O7-C6-C8", "value_degrees": 124.3}
{"angle": "C6-C8-C9", "value_degrees": 113.0}
{"angle": "C8-C9-C10", "value_degrees": 118.7}
{"angle": "C8-C9-C12", "value_degrees": 118.4}
{"angle": "C10-C9-C12", "value_degrees": 88.2}
{"angle": "C9-C10-C11", "value_degrees": 88.2}
{"angle": "C10-C11-C12", "value_degrees": 88.2}
{"angle": "C11-C12-C9", "value_degrees": 88.2}